# Electron affinities of radicals, calculated (gas phase, 298.15 K, machine-learned potential, ±0.5 kcal/mol)

| radical | anion | electron affinity (kcal/mol) |
| --- | --- | --- |
| CN(C)c1cc([S])ccc1CO | CN(C)c1cc([S-])ccc1CO | 57.6 |
| CN(C)c1cc(S)ccc1C[O] | CN(C)c1cc(S)ccc1C[O-] | 51.4 |
| CN(C[CH]C#N)[N+](=O)[O-] | CN(C[CH-]C#N)[N+](=O)[O-] | 53.7 |
| [CH2]C(=O)OCOc1cccc(OC(C)=O)c1 | [CH2-]C(=O)OCOc1cccc(OC(C)=O)c1 | 50.9 |
| [CH2]C(=O)Oc1cccc(OCOC(C)=O)c1 | [CH2-]C(=O)Oc1cccc(OCOC(C)=O)c1 | 51.4 |
| COC(=O)[C]1CCCC(C=O)C1 | COC(=O)[C-]1CCCC(C=O)C1 | 40.2 |
| COC(=O)C1CCC[C](C=O)C1 | COC(=O)C1CCC[C-](C=O)C1 | 41.7 |
| [NH]CC(Cc1cccs1)=NO | [NH-]CC(Cc1cccs1)=NO | 30.3 |
| NCC(Cc1cccs1)=N[O] | NCC(Cc1cccs1)=N[O-] | 42.7 |
| [NH]C(=O)c1ncccn1 | [NH-]C(=O)c1ncccn1 | 66.7 |
| [O]C(=O)CC1CCC(=O)N1 | O=C([O-])CC1CCC(=O)N1 | 91.8 |
| O=C(O)[CH]C1CCC(=O)N1 | O=C(O)[CH-]C1CCC(=O)N1 | 55.3 |
| O=C(O)CC1C[CH]C(=O)N1 | O=C(O)CC1C[CH-]C(=O)N1 | 48.1 |
| O=C(O)CC1CCC(=O)[N]1 | O=C(O)CC1CCC(=O)[N-]1 | 81.1 |
| NCN1C[C](C=O)CC1=O | NCN1C[C-](C=O)CC1=O | 49.3 |
| NCN1CC(C=O)[CH]C1=O | NCN1CC(C=O)[CH-]C1=O | 47.0 |
| [C]#Cc1ccc2cc(F)oc2c1 | [C-]#Cc1ccc2cc(F)oc2c1 | 74.7 |
| CN(CP(C)C)C(=O)[CH]Cc1ccccc1 | CN(CP(C)C)C(=O)[CH-]Cc1ccccc1 | 42.2 |